Vibrations (computed, gas phase, harmonic)

**C/C=C/C(=O)CF, C5H7FO**

Frequencies (harmonic, cm-1): 57, 78, 144, 190, 200, 271, 395, 515, 557, 587, 796, 876, 965, 1005, 1024, 1077, 1092, 1130, 1207, 1267, 1324, 1355, 1390, 1416, 1483, 1488, 1494, 1684, 1752, 3038, 3072, 3100, 3131, 3132, 3162, 3204
Zero-point energy: 3.016 eV
Entropy at 298.15 K (vibrations below 60 cm^-1 counted as 60): 370.9 J/(mol K)
Rotational constants (GHz): 4.607, 1.490, 1.142

**C/C=C/C(=O)COC, C6H10O2**

Frequencies (harmonic, cm-1): 50, 65, 127, 142, 188, 198, 204, 285, 385, 405, 498, 558, 645, 805, 871, 961, 967, 1008, 1024, 1077, 1124, 1150, 1187, 1204, 1230, 1306, 1322, 1346, 1370, 1416, 1470, 1488, 1489, 1494, 1504, 1514, 1686, 1752, 3002, 3028, 3037, 3062, 3092, 3100, 3130, 3145, 3160, 3187
Zero-point energy: 4.120 eV
Entropy at 298.15 K (vibrations below 60 cm^-1 counted as 60): 403.0 J/(mol K)
Rotational constants (GHz): 3.139, 1.185, 0.958

**C/C=C\C(=O)COC, C6H10O2**

Frequencies (harmonic, cm-1): 39, 55, 72, 130, 167, 221, 261, 328, 388, 415, 508, 599, 660, 746, 846, 944, 965, 1008, 1024, 1072, 1120, 1144, 1187, 1206, 1232, 1271, 1309, 1370, 1407, 1453, 1469, 1484, 1487, 1495, 1504, 1514, 1674, 1743, 3002, 3026, 3039, 3062, 3090, 3097, 3140, 3147, 3178, 3191
Zero-point energy: 4.122 eV
Entropy at 298.15 K (vibrations below 60 cm^-1 counted as 60): 404.9 J/(mol K)
Rotational constants (GHz): 3.634, 1.216, 1.053